**Geometry and vibrations of C=CC[C@H](C=C)C[C@@H](C=C)C=O, C11H16O (calculated, gas phase, Å, at the energy minimum)**

Harmonic vibrations (cm^-1): 38, 49, 69, 74, 79, 92, 96, 162, 229, 245, 264, 308, 319, 342, 399, 419, 456, 529, 641, 671, 714, 742, 824, 864, 901, 907, 936, 939, 941, 954, 977, 996, 1020, 1023, 1025, 1031, 1080, 1101, 1145, 1154, 1188, 1233, 1259, 1270, 1292, 1319, 1322, 1324, 1338, 1357, 1374, 1392, 1416, 1457, 1459, 1466, 1489, 1490, 1682, 1688, 1693, 1777, 2936, 3012, 3025, 3039, 3041, 3078, 3096, 3136, 3141, 3144, 3153, 3155, 3160, 3230, 3235, 3239
Zero-point energy: 151.3 kcal/mol
Entropy at 298.15 K (vibrations below 60 cm^-1 counted as 60): 498.6 J/(mol K)
Rotational constants (GHz): 1.367, 0.518, 0.483

28
C=CC[C@H](C=C)C[C@@H](C=C)C=O
H 2.4247 0.3442 -2.1865
C -0.1482 0.8230 0.1217
O 2.6557 0.3167 -0.1919
H 1.2448 3.1408 -0.5702
H -2.4033 0.0196 1.4585
C -1.6570 -0.7769 1.3861
H -0.0670 -1.8415 4.3010
H -0.9052 1.5932 0.2848
H 0.8109 -3.2580 -1.3383
C 0.1272 -1.6614 -0.1412
C 0.7957 2.5975 -1.3950
H 0.0666 0.7123 -2.0351
C -0.8424 -0.5440 0.0985
C -0.8361 -0.7992 2.6388
H -1.1400 -2.8188 3.1562
C 0.6030 1.1213 -1.1741
H -0.3488 0.1257 2.9265
H 0.8988 -1.8005 0.6080
H 0.5611 0.8774 0.9488
H 0.0326 2.7138 -3.3555
C 0.0911 -2.4631 -1.2058
C 0.4773 3.2372 -2.5193
C -0.6713 -1.8756 3.4061
H -0.6668 -2.3453 -1.9707
H -1.5535 -0.5381 -0.7343
H 0.6457 4.2985 -2.6279
H -2.1959 -1.7213 1.2938
C 2.0004 0.5228 -1.1830